Relaxed molecules, calculated positions (Å). Atoms in no particular order

21
C9H8ClF2N
H 1.426 -2.949 -1.749
H 2.595 2.308 1.713
C -0.553 -0.767 -0.050
C -1.532 -1.351 -2.185
H -1.514 0.610 1.284
H -0.505 2.543 1.605
C 0.590 -2.304 -1.526
F 1.688 3.851 0.822
C 1.674 2.880 1.770
C -0.446 -2.173 -2.443
H -2.325 -1.259 -2.913
C 0.529 -1.600 -0.332
C -1.575 -0.648 -0.985
H -2.416 0.001 -0.783
H -0.652 -0.713 2.084
N 0.600 0.780 1.429
C -0.611 -0.009 1.251
H 1.335 -1.685 0.384
F 1.608 3.505 2.974
C 0.458 2.027 1.588
Cl -0.374 -3.048 -3.936

Bonds of each atom but hydrogen, with their lengths:
C3: C12 1.394, C13 1.390, C17 1.507
C4: C10 1.386, H11 1.080, C13 1.391
C7: H1 1.079, C10 1.390, C12 1.387
F8: C9 1.357
C9: H2 1.086, F8 1.357, F19 1.358, C20 1.496
C10: C4 1.386, C7 1.390, Cl21 1.732
C12: C3 1.394, C7 1.387, H18 1.081
C13: C3 1.390, C4 1.391, H14 1.081
N16: C17 1.456, C20 1.265
C17: C3 1.507, H5 1.095, H15 1.091, N16 1.456
F19: C9 1.358
C20: H6 1.093, C9 1.496, N16 1.265
Cl21: C10 1.732

Double bond: N16=C20
Aromatic bonds: C3:C12, C3:C13, C4:C10, C4:C13, C7:C10, C7:C12

SMILES: FC(F)/C=N/Cc1ccc(Cl)cc1

Atoms in the order of the SMILES: F8, C9, F19, C20, N16, C17, C3, C12, C7, C10, Cl21, C4, C13


24
C12H9F3
C -0.959 0.235 -2.747
H 1.331 1.257 5.385
F -1.156 1.816 -4.475
F -2.975 1.105 -3.582
C -0.947 0.997 -1.578
H -0.214 1.152 0.427
C -0.223 0.566 -0.482
H 1.039 -2.305 -1.760
H 2.204 0.859 3.088
C 1.363 -0.498 1.773
H -0.289 -0.851 3.848
H -0.256 -1.539 -3.721
C 0.488 -0.116 4.023
C -1.734 0.737 -3.926
C 1.282 -1.113 0.616
C -0.244 -0.951 -2.816
C 1.420 0.125 2.927
C 0.483 -1.379 -1.710
H -1.509 1.918 -1.533
H 1.822 -2.045 0.482
C 0.503 -0.630 -0.535
H -0.146 0.321 5.987
F -1.844 -0.180 -4.890
C 0.561 0.522 5.195

Bonds of each atom but hydrogen, with their lengths:
C1: C5 1.395, C14 1.498, C16 1.387
F3: C14 1.342
F4: C14 1.339
C5: C1 1.395, C7 1.382, H19 1.080
C7: C5 1.382, H6 1.082, C21 1.400
C10: C15 1.313, C17 1.313
C13: H11 1.084, C17 1.459, C24 1.336
C14: C1 1.498, F3 1.342, F4 1.339, F23 1.335
C15: C10 1.313, H20 1.085, C21 1.471
C16: C1 1.387, H12 1.079, C18 1.391
C17: H9 1.086, C10 1.313, C13 1.459
C18: H8 1.081, C16 1.391, C21 1.394
C21: C7 1.400, C15 1.471, C18 1.394
F23: C14 1.335
C24: H2 1.081, C13 1.336, H22 1.081

Double bonds: C10=C15, C10=C17, C13=C24
Aromatic bonds: C1:C5, C1:C16, C5:C7, C7:C21, C16:C18, C18:C21

SMILES: C=CC=C=Cc1ccc(C(F)(F)F)cc1

Atoms in the order of the SMILES: C24, C13, C17, C10, C15, C21, C18, C16, C1, C14, F3, F23, F4, C5, C7


25
C11H12N2
C 0.164 -0.109 0.130
H 4.972 -0.252 -0.098
C -3.411 -0.145 -0.557
N -2.133 0.314 -0.715
C -2.024 -1.323 0.767
C 2.311 -0.356 1.226
H 4.715 1.472 -0.344
H -5.103 -0.239 -1.636
H 0.239 1.015 -1.708
C -1.268 -0.384 0.093
C 0.948 -0.597 1.182
H -1.895 1.068 -1.332
H -4.949 1.144 -0.779
C 0.801 0.636 -0.864
C -3.376 -1.171 0.359
H 2.633 1.466 -1.592
H -1.643 -2.051 1.462
H 4.773 0.807 1.291
C 2.168 0.885 -0.808
C 2.949 0.389 0.232
H 2.892 -0.744 2.053
C 4.432 0.620 0.273
H 0.477 -1.159 1.978
N -4.442 0.452 -1.314
H -4.227 -1.738 0.698

Bonds of each atom but hydrogen, with their lengths:
C1: C10 1.459, C11 1.400, C14 1.396
C3: N4 1.367, C15 1.376, N24 1.412
N4: C3 1.367, C10 1.374, H12 1.003
C5: C10 1.381, C15 1.420, H17 1.076
C6: C11 1.385, C20 1.396, H21 1.083
C10: C1 1.459, N4 1.374, C5 1.381
C11: C1 1.400, C6 1.385, H23 1.082
C14: C1 1.396, H9 1.083, C19 1.391
C15: C3 1.376, C5 1.420, H25 1.077
C19: C14 1.391, H16 1.081, C20 1.392
C20: C6 1.396, C19 1.392, C22 1.501
C22: H2 1.091, H7 1.089, H18 1.090, C20 1.501
N24: C3 1.412, H8 1.009, H13 1.011

Aromatic bonds: C1:C11, C1:C14, C3:N4, C3:C15, N4:C10, C5:C10, C5:C15, C6:C11, C6:C20, C14:C19, C19:C20

SMILES: Cc1ccc(-c2ccc(N)[nH]2)cc1

Atoms in the order of the SMILES: C22, C20, C19, C14, C1, C10, C5, C15, C3, N24, N4, C11, C6


24
C11H10N2O
H -0.416 -2.971 -0.263
C 2.649 -0.911 0.589
N 2.817 -2.045 -0.096
C -2.034 -0.654 -1.158
H -1.025 -0.063 2.015
C 0.403 3.496 -0.965
H 1.406 3.194 -1.256
H 0.480 4.188 -0.128
H 1.863 -3.662 -0.930
C -1.805 0.161 0.064
N -2.238 -1.302 -2.094
O -3.052 0.502 0.641
H 3.550 -0.355 0.815
C 1.413 -0.438 1.008
C 0.435 -2.356 0.000
C -1.091 -0.692 1.128
H 1.345 0.491 1.559
H -1.749 -1.531 1.351
C -0.386 2.328 -0.596
H -0.055 4.018 -1.802
C 0.268 -1.171 0.710
C -1.025 1.350 -0.298
C 1.715 -2.744 -0.377
H -3.470 1.165 0.083

Bonds of each atom but hydrogen, with their lengths:
C2: N3 1.335, H13 1.083, C14 1.388
N3: C2 1.335, C23 1.335
C4: C10 1.487, N11 1.157
C6: H7 1.087, H8 1.089, C19 1.457, H20 1.088
C10: C4 1.487, O12 1.416, C16 1.539, C22 1.467
N11: C4 1.157
O12: C10 1.416, H24 0.962
C14: C2 1.388, H17 1.082, C21 1.392
C15: H1 1.082, C21 1.391, C23 1.390
C16: H5 1.089, C10 1.539, H18 1.089, C21 1.500
C19: C6 1.457, C22 1.206
C21: C14 1.392, C15 1.391, C16 1.500
C22: C10 1.467, C19 1.206
C23: N3 1.335, H9 1.082, C15 1.390

Triple bonds: C4#N11, C19#C22
Aromatic bonds: C2:N3, C2:C14, N3:C23, C14:C21, C15:C21, C15:C23

SMILES: CC#C[C@@](O)(C#N)Cc1ccncc1

Atoms in the order of the SMILES: C6, C19, C22, C10, O12, C4, N11, C16, C21, C14, C2, N3, C23, C15


13
C4H5NO3
H 1.559 -0.612 -0.516
H 0.517 -1.355 -1.769
O -1.292 -1.880 0.058
C 0.539 -0.797 -0.838
C -0.253 0.493 -1.039
C -0.504 1.372 0.117
H 0.768 0.419 1.526
N -0.100 -1.666 0.194
O 0.605 -2.103 1.091
O -0.621 0.788 -2.154
C 0.081 1.226 1.309
H -0.118 1.922 2.110
H -1.180 2.191 -0.086

Bonds of each atom but hydrogen, with their lengths:
O3: N8 1.219
C4: H1 1.085, H2 1.086, C5 1.527, N8 1.493
C5: C4 1.527, C6 1.474, O10 1.211
C6: C5 1.474, C11 1.336, H13 1.081
N8: O3 1.219, C4 1.493, O9 1.222
O9: N8 1.222
O10: C5 1.211
C11: C6 1.336, H7 1.082, H12 1.080

Double bonds: O3=N8, C5=O10, C6=C11

SMILES: C=CC(=O)C[N+](=O)[O-]

Atoms in the order of the SMILES: C11, C6, C5, O10, C4, N8, O3, O9


27
C9H12N4O2
H -1.569 -1.565 -0.484
C -0.767 -3.276 -1.513
C -0.543 1.070 0.383
H 1.447 3.401 -0.507
C -0.617 3.583 0.558
H -0.396 -0.982 1.863
C 0.485 -0.980 1.222
N 1.092 2.503 -0.819
N 0.226 -4.155 -1.691
C -0.276 2.386 -0.352
H 2.330 -2.947 0.643
N -1.828 3.527 1.142
H 1.394 0.681 0.173
C 1.430 -3.009 0.046
O -1.679 0.764 0.742
O 0.163 4.510 0.673
H -1.635 -3.411 -2.146
H -1.003 2.405 -1.167
H -2.309 2.639 1.159
N 0.545 0.320 0.588
H 1.370 -1.105 1.844
C 0.395 -2.101 0.218
H 2.097 -4.726 -1.064
H 1.133 2.486 -1.827
H -2.049 4.238 1.817
C 1.300 -4.009 -0.914
C -0.734 -2.245 -0.586

Bonds of each atom but hydrogen, with their lengths:
C2: N9 1.338, H17 1.083, C27 1.387
C3: C10 1.531, O15 1.230, N20 1.337
C5: C10 1.542, N12 1.346, O16 1.217
C7: H6 1.090, N20 1.448, H21 1.089, C22 1.508
N8: H4 1.015, C10 1.450, H24 1.009
N9: C2 1.338, C26 1.334
C10: C3 1.531, C5 1.542, N8 1.450, H18 1.092
N12: C5 1.346, H19 1.010, H25 1.005
C14: H11 1.082, C22 1.388, C26 1.392
O15: C3 1.230
O16: C5 1.217
N20: C3 1.337, C7 1.448, H13 1.012
C22: C7 1.508, C14 1.388, C27 1.393
C26: N9 1.334, C14 1.392, H23 1.082
C27: H1 1.082, C2 1.387, C22 1.393

Double bonds: C3=O15, C5=O16
Aromatic bonds: C2:N9, C2:C27, N9:C26, C14:C22, C14:C26, C22:C27

SMILES: NC(=O)[C@@H](N)C(=O)NCc1ccncc1

Atoms in the order of the SMILES: N12, C5, O16, C10, N8, C3, O15, N20, C7, C22, C27, C2, N9, C26, C14


26
C14H11N
C 0.844 -1.235 -0.482
N 2.728 5.134 1.378
C 0.689 0.769 1.046
C -0.639 -1.493 -0.402
C 2.004 2.748 0.666
H -4.463 -2.117 -0.200
H -1.120 -0.108 -1.971
C 2.403 4.070 1.058
C 1.070 2.045 1.430
H 0.649 2.503 2.314
H 1.363 -1.937 0.174
C -1.515 -0.817 -1.253
H -2.925 -3.319 1.321
H 2.580 0.440 -1.740
C 2.158 0.888 -0.850
H -3.550 -0.513 -1.851
C -3.397 -1.943 -0.256
H -0.045 0.232 1.631
H 1.200 -1.431 -1.495
H -0.493 -2.922 1.188
C -2.535 -2.618 0.597
C -1.163 -2.392 0.522
C -2.883 -1.040 -1.183
H 3.263 2.720 -1.070
C 1.232 0.172 -0.094
C 2.547 2.169 -0.480

Bonds of each atom but hydrogen, with their lengths:
C1: C4 1.507, H11 1.092, H19 1.091, C25 1.510
N2: C8 1.158
C3: C9 1.386, H18 1.081, C25 1.397
C4: C1 1.507, C12 1.396, C22 1.392
C5: C8 1.435, C9 1.397, C26 1.394
C8: N2 1.158, C5 1.435
C9: C3 1.386, C5 1.397, H10 1.081
C12: C4 1.396, H7 1.084, C23 1.388
C15: H14 1.082, C25 1.393, C26 1.389
C17: H6 1.082, C21 1.388, C23 1.392
C21: H13 1.081, C17 1.388, C22 1.393
C22: C4 1.392, H20 1.083, C21 1.393
C23: C12 1.388, H16 1.081, C17 1.392
C25: C1 1.510, C3 1.397, C15 1.393
C26: C5 1.394, C15 1.389, H24 1.079

Triple bond: N2#C8
Aromatic bonds: C3:C9, C3:C25, C4:C12, C4:C22, C5:C9, C5:C26, C12:C23, C15:C25, C15:C26, C17:C21, C17:C23, C21:C22

SMILES: N#Cc1ccc(Cc2ccccc2)cc1

Atoms in the order of the SMILES: N2, C8, C5, C9, C3, C25, C1, C4, C22, C21, C17, C23, C12, C15, C26


34
C12H18NO2P
P -0.852 0.961 -2.158
C -2.612 0.802 3.715
H 1.423 0.102 -1.936
H 1.316 0.417 1.584
H -1.971 -0.665 0.123
H 1.401 1.870 -1.765
H -0.279 1.869 0.052
O -1.302 0.233 1.859
H -0.727 -2.351 -0.952
C 0.179 -2.013 -0.465
C 2.507 -1.157 0.765
C -2.561 0.497 2.248
H 3.415 -0.820 1.247
H -2.001 1.677 3.926
H 3.642 -3.921 -0.556
H -2.028 1.740 -0.211
H 1.234 1.121 -3.365
H 4.429 -2.852 0.444
H 1.372 -3.590 -1.297
C 1.324 -0.460 0.950
C 0.143 -0.876 0.336
C -1.225 2.679 -2.693
C 2.542 -2.293 -0.049
O -3.511 0.486 1.505
C -1.074 1.226 -0.338
C 0.979 1.023 -2.310
H -2.289 2.879 -2.575
H -0.976 2.789 -3.749
C 1.363 -2.712 -0.663
H -3.638 0.985 4.010
H -2.199 -0.032 4.278
N 3.746 -2.956 -0.289
C -1.118 -0.073 0.454
H -0.657 3.415 -2.120

Bonds of each atom but hydrogen, with their lengths:
P1: C22 1.838, C25 1.853, C26 1.838
C2: C12 1.499, H14 1.088, H30 1.083, H31 1.088
O8: C12 1.344, C33 1.450
C10: H9 1.083, C21 1.391, C29 1.389
C11: H13 1.082, C20 1.385, C23 1.398
C12: C2 1.499, O8 1.344, O24 1.206
C20: H4 1.082, C11 1.385, C21 1.395
C21: C10 1.391, C20 1.395, C33 1.500
C22: P1 1.838, H27 1.089, H28 1.091, H34 1.092
C23: C11 1.398, C29 1.394, N32 1.395
O24: C12 1.206
C25: P1 1.853, H7 1.094, H16 1.091, C33 1.522
C26: P1 1.838, H3 1.089, H6 1.092, H17 1.090
C29: C10 1.389, H19 1.083, C23 1.394
N32: H15 1.007, H18 1.007, C23 1.395
C33: H5 1.090, O8 1.450, C21 1.500, C25 1.522

Double bond: C12=O24
Aromatic bonds: C10:C21, C10:C29, C11:C20, C11:C23, C20:C21, C23:C29

SMILES: CC(=O)O[C@@H](CP(C)C)c1ccc(N)cc1

Atoms in the order of the SMILES: C2, C12, O24, O8, C33, C25, P1, C22, C26, C21, C10, C29, C23, N32, C11, C20